**Conformers, computed (isolated molecules, atoms numbered as in the SMILES, hydrogens last, ±0.1 kcal/mol)**

C#C/C=C\CC1CC1

{"conformer": "1", "shape": "C3-C4-C5-C6 -113°; C4-C5-C6-C7 82°", "delta_e_kcal_per_mol": 0.00}
{"conformer": "2", "shape": "C3-C4-C5-C6 115°; C4-C5-C6-C7 82°", "delta_e_kcal_per_mol": 0.03}
{"conformer": "3", "shape": "C3-C4-C5-C6 -102°; C4-C5-C6-C7 -30°", "delta_e_kcal_per_mol": 0.84}
{"conformer": "4", "shape": "C3-C4-C5-C6 -1°; C4-C5-C6-C7 -156°", "delta_e_kcal_per_mol": 2.63}

C#C/C=C/CC1CCC1

{"conformer": "1", "shape": "C3-C4-C5-C6 -115°; C4-C5-C6-C7 69°", "delta_e_kcal_per_mol": 0.00}
{"conformer": "2", "shape": "C3-C4-C5-C6 -119°; C4-C5-C6-C7 -171°", "delta_e_kcal_per_mol": 0.16}
{"conformer": "3", "shape": "C3-C4-C5-C6 3°; C4-C5-C6-C7 71°", "delta_e_kcal_per_mol": 0.45}
{"conformer": "4", "shape": "C3-C4-C5-C6 -114°; C4-C5-C6-C7 -52°", "delta_e_kcal_per_mol": 0.83}
{"conformer": "5", "shape": "C3-C4-C5-C6 -118°; C4-C5-C6-C7 -172°", "delta_e_kcal_per_mol": 0.99}

C#C/C=C\CC1CCC1

{"conformer": "1", "shape": "C3-C4-C5-C6 -110°; C4-C5-C6-C7 67°", "delta_e_kcal_per_mol": 0.00}
{"conformer": "2", "shape": "C3-C4-C5-C6 -113°; C4-C5-C6-C7 -66°", "delta_e_kcal_per_mol": 0.32}
{"conformer": "3", "shape": "C3-C4-C5-C6 111°; C4-C5-C6-C7 -171°", "delta_e_kcal_per_mol": 0.38}
{"conformer": "4", "shape": "C3-C4-C5-C6 -102°; C4-C5-C6-C7 57°", "delta_e_kcal_per_mol": 0.81}

C#C/C=C/CCC

{"conformer": "1", "shape": "C3-C4-C5-C6 -118°; C4-C5-C6-C7 -178°", "delta_e_kcal_per_mol": 0.00}
{"conformer": "2", "shape": "C3-C4-C5-C6 120°; C4-C5-C6-C7 -66°", "delta_e_kcal_per_mol": 0.02}
{"conformer": "3", "shape": "C3-C4-C5-C6 -114°; C4-C5-C6-C7 -63°", "delta_e_kcal_per_mol": 0.56}
{"conformer": "4", "shape": "C3-C4-C5-C6 -10°; C4-C5-C6-C7 -72°", "delta_e_kcal_per_mol": 1.15}

C#C/C=C\CCC

{"conformer": "1", "shape": "C3-C4-C5-C6 115°; C4-C5-C6-C7 -65°", "delta_e_kcal_per_mol": 0.00}
{"conformer": "2", "shape": "C3-C4-C5-C6 114°; C4-C5-C6-C7 178°", "delta_e_kcal_per_mol": 0.02}
{"conformer": "3", "shape": "C3-C4-C5-C6 -108°; C4-C5-C6-C7 -63°", "delta_e_kcal_per_mol": 0.62}
{"conformer": "4", "shape": "C3-C4-C5-C6 1°; C4-C5-C6-C7 180°", "delta_e_kcal_per_mol": 2.88}

C#C/C=C/CCC#N

{"conformer": "1", "shape": "C3-C4-C5-C6 -119°; C4-C5-C6-C7 -62°", "delta_e_kcal_per_mol": 0.00}
{"conformer": "2", "shape": "C3-C4-C5-C6 -117°; C4-C5-C6-C7 -178°", "delta_e_kcal_per_mol": 0.05}
{"conformer": "3", "shape": "C3-C4-C5-C6 -113°; C4-C5-C6-C7 66°", "delta_e_kcal_per_mol": 0.28}
{"conformer": "4", "shape": "C3-C4-C5-C6 0°; C4-C5-C6-C7 -180°", "delta_e_kcal_per_mol": 0.40}
{"conformer": "5", "shape": "C3-C4-C5-C6 0°; C4-C5-C6-C7 68°", "delta_e_kcal_per_mol": 0.80}